Computed enthalpies of homolysis (isolated molecules, 298.15 K, some bonds left out, from a machine-learned potential, ±0.5 kcal/mol):

CCCC(O)OC:

bond  radicals formed                        enthalpy of homolysis (kcal/mol)
C-O   CCCC([O])O + methyl radical ([CH3])    83.4
C-C   [CH2]CC + CO[CH]O                      89.1
C-C   methyl radical ([CH3]) + [CH2]CC(O)OC  89.1
C-C   ethyl radical ([CH2]C) + [CH2]C(O)OC   90.0
C-O   CCC[CH]O + methoxy radical (C[O])      91.1
C-H   CCC[C](O)OC + hydrogen atom ([H])      96.5
C-H   [CH2]OC(O)CCC + hydrogen atom ([H])    97.2
C-H   C[CH]CC(O)OC + hydrogen atom ([H])     98.7
C-O   CCC[CH]OC + hydroxyl radical ([OH])    99.3
C-H   CC[CH]C(O)OC + hydrogen atom ([H])     100.7
C-H   [CH2]CCC(O)OC + hydrogen atom ([H])    101.4
O-H   CCCC([O])OC + hydrogen atom ([H])      105.8

CCCC(O)c1ccc([N+](=O)[O-])cc1:

bond  radicals formed                                            enthalpy of homolysis (kcal/mol)
C-C   [CH2]CC + O=[N+]([O-])c1ccc([CH]O)cc1                      73.2
C-H   CCC[C](O)c1ccc([N+](=O)[O-])cc1 + hydrogen atom ([H])      81.0
C-O   CCC[CH]c1ccc([N+](=O)[O-])cc1 + hydroxyl radical ([OH])    82.7
C-C   methyl radical ([CH3]) + [CH2]CC(O)c1ccc([N+](=O)[O-])cc1  89.6
C-C   ethyl radical ([CH2]C) + [CH2]C(O)c1ccc([N+](=O)[O-])cc1   90.2
C-H   C[CH]CC(O)c1ccc([N+](=O)[O-])cc1 + hydrogen atom ([H])     98.4
C-H   CC[CH]C(O)c1ccc([N+](=O)[O-])cc1 + hydrogen atom ([H])     99.7
C-C   CCC[CH]O + O=[N+]([O-])c1cc[c]cc1                          100.6
C-H   [CH2]CCC(O)c1ccc([N+](=O)[O-])cc1 + hydrogen atom ([H])    101.2
O-H   CCCC([O])c1ccc([N+](=O)[O-])cc1 + hydrogen atom ([H])      106.4
C-H   CCCC(O)c1[c]cc([N+](=O)[O-])cc1 + hydrogen atom ([H])      113.4
C-H   CCCC(O)c1c[c]c([N+](=O)[O-])cc1 + hydrogen atom ([H])      115.5

COC(=O)C(O)CB(O)O:

bond  radicals formed                              enthalpy of homolysis (kcal/mol)
C-C   COC(=O)[CH]O + [CH2]B(O)O                    74.9
C-H   COC(=O)[C](O)CB(O)O + hydrogen atom ([H])    83.0
C-O   COC(=O)[CH]CB(O)O + hydroxyl radical ([OH])  87.6
C-O   methyl radical ([CH3]) + [O]C(=O)C(O)CB(O)O  91.2
C-C   CO[C]=O + O[CH]CB(O)O                        91.3
C-H   COC(=O)C(O)[CH]B(O)O + hydrogen atom ([H])   96.0
C-H   [CH2]OC(=O)C(O)CB(O)O + hydrogen atom ([H])  100.1
C-O   methoxy radical (C[O]) + O=[C]C(O)CB(O)O     102.5
C-B   [CH2]C(O)C(=O)OC + O[B]O                     108.0
O-H   COC(=O)C([O])CB(O)O + hydrogen atom ([H])    110.0
O-H   COC(=O)C(O)CB([O])O + hydrogen atom ([H])    115.5
B-O   COC(=O)C(O)C[B]O + hydroxyl radical ([OH])   150.6

COC(=O)C(O)CN:

bond  radicals formed                           enthalpy of homolysis (kcal/mol)
C-C   COC(=O)[CH]O + [CH2]N                     70.5
C-H   COC(=O)[C](O)CN + hydrogen atom ([H])     84.9
C-O   methyl radical ([CH3]) + NCC(O)C([O])=O   88.4
C-N   [CH2]C(O)C(=O)OC + amino radical ([NH2])  88.5
C-C   CO[C]=O + NC[CH]O                         88.9
C-O   COC(=O)[CH]CN + hydroxyl radical ([OH])   91.8
C-H   COC(=O)C(O)[CH]N + hydrogen atom ([H])    92.8
C-H   [CH2]OC(=O)C(O)CN + hydrogen atom ([H])   100.1
C-O   methoxy radical (C[O]) + NCC(O)[C]=O      101.8
N-H   COC(=O)C(O)C[NH] + hydrogen atom ([H])    101.9
O-H   COC(=O)C([O])CN + hydrogen atom ([H])     109.4

COC(=O)CC(C)O:

bond  radicals formed                          enthalpy of homolysis (kcal/mol)
C-C   [CH2]C(=O)OC + C[CH]O                    85.4
C-C   COC(=O)C[CH]O + methyl radical ([CH3])   87.2
C-O   methyl radical ([CH3]) + CC(O)CC([O])=O  89.5
C-H   COC(=O)C[C](C)O + hydrogen atom ([H])    93.7
C-H   COC(=O)[CH]C(C)O + hydrogen atom ([H])   96.6
C-C   CO[C]=O + [CH2]C(C)O                     96.9
C-O   C[CH]CC(=O)OC + hydroxyl radical ([OH])  98.2
C-H   [CH2]OC(=O)CC(C)O + hydrogen atom ([H])  99.7
C-O   methoxy radical (C[O]) + CC(O)C[C]=O     101.5
C-H   [CH2]C(O)CC(=O)OC + hydrogen atom ([H])  102.9
O-H   COC(=O)CC(C)[O] + hydrogen atom ([H])    109.1

COC(=O)CC(O)C(C)=O:

bond  radicals formed                               enthalpy of homolysis (kcal/mol)
C-C   [CH2]C(=O)OC + CC(=O)[CH]O                    68.7
C-C   COC(=O)C[CH]O + acetyl radical (C[C]=O)       79.6
C-H   COC(=O)C[C](O)C(C)=O + hydrogen atom ([H])    81.4
C-C   COC(=O)CC(O)[C]=O + methyl radical ([CH3])    86.6
C-O   methyl radical ([CH3]) + CC(=O)C(O)CC([O])=O  89.3
C-O   COC(=O)C[CH]C(C)=O + hydroxyl radical ([OH])  89.7
C-C   CO[C]=O + [CH2]C(O)C(C)=O                     94.5
C-H   COC(=O)[CH]C(O)C(C)=O + hydrogen atom ([H])   95.0
C-H   [CH2]C(=O)C(O)CC(=O)OC + hydrogen atom ([H])  95.9
C-H   [CH2]OC(=O)CC(O)C(C)=O + hydrogen atom ([H])  99.9
C-O   methoxy radical (C[O]) + CC(=O)C(O)C[C]=O     101.9
O-H   COC(=O)CC([O])C(C)=O + hydrogen atom ([H])    106.7

COC(=O)CC(O)C1CCC1:

bond  radicals formed                               enthalpy of homolysis (kcal/mol)
C-C   [CH2]C(=O)OC + O[CH]C1CCC1                    84.9
C-C   COC(=O)C[CH]O + [CH]1CCC1                     87.8
C-O   methyl radical ([CH3]) + [O]C(=O)CC(O)C1CCC1  89.3
C-H   COC(=O)C[C](O)C1CCC1 + hydrogen atom ([H])    93.1
C-H   COC(=O)[CH]C(O)C1CCC1 + hydrogen atom ([H])   96.4
C-C   CO[C]=O + [CH2]C(O)C1CCC1                     96.9
C-O   COC(=O)C[CH]C1CCC1 + hydroxyl radical ([OH])  97.9
C-H   [CH2]OC(=O)CC(O)C1CCC1 + hydrogen atom ([H])  99.7
C-H   COC(=O)CC(O)C1C[CH]C1 + hydrogen atom ([H])   100.0
C-H   COC(=O)CC(O)[C]1CCC1 + hydrogen atom ([H])    100.0
C-H   COC(=O)CC(O)C1[CH]CC1 + hydrogen atom ([H])   100.6
C-O   methoxy radical (C[O]) + O=[C]CC(O)C1CCC1     101.4
O-H   COC(=O)CC([O])C1CCC1 + hydrogen atom ([H])    108.2

COC(=O)CC(O)CCO:

bond  radicals formed                               enthalpy of homolysis (kcal/mol)
C-C   [CH2]C(=O)OC + O[CH]CCO                       84.8
C-C   COC(=O)C[CH]O + [CH2]CO                       89.0
C-C   [CH2]C(O)CC(=O)OC + [CH2]O                    89.8
C-O   methyl radical ([CH3]) + [O]C(=O)CC(O)CCO     90.2
C-H   COC(=O)CC(O)C[CH]O + hydrogen atom ([H])      93.1
C-H   COC(=O)C[C](O)CCO + hydrogen atom ([H])       94.3
C-O   [CH2]CC(O)CC(=O)OC + hydroxyl radical ([OH])  96.3
C-H   COC(=O)[CH]C(O)CCO + hydrogen atom ([H])      96.7
C-C   CO[C]=O + [CH2]C(O)CCO                        97.6
C-O   COC(=O)C[CH]CCO + hydroxyl radical ([OH])     97.7
C-H   COC(=O)CC(O)[CH]CO + hydrogen atom ([H])      101.3
C-O   methoxy radical (C[O]) + O=[C]CC(O)CCO        102.0
C-H   [CH2]OC(=O)CC(O)CCO + hydrogen atom ([H])     102.2
O-H   COC(=O)CC(O)CC[O] + hydrogen atom ([H])       106.2
O-H   COC(=O)CC([O])CCO + hydrogen atom ([H])       108.6